# Tautomeric equilibria, computed (gas phase, 298.15 K, ±2 kJ/mol)

tautomer A,tautomer B,ΔH (A to B) (kJ/mol),ΔG (A to B) (kJ/mol)
COCCC(C[N+](=O)[O-])NC(C)=O,COCCC(C[N+](=O)[O-])N=C(C)O,45.3,50.9
COCCC(C[N+](=O)[O-])NC(C)=O,COCCC(C=[N+]([O-])O)NC(C)=O,53.3,51.9
COCCC(C[N+](=O)[O-])NC(C)=O,COCCC(C=[N+]([O-])O)N=C(C)O,103.3,105.4
COCCC(C[N+](=O)[O-])NC(C)=O,C=C(O)NC(C=[N+]([O-])O)CCOC,160.6,162.8
CS(=O)(=O)C(CC=O)CCC(N)=O,CS(=O)(=O)C(CC=O)CC=C(N)O,97.8,97.6
CS(=O)(=O)C(CC=O)CCC(N)=O,CS(=O)(=O)C(C=CO)CCC(N)=O,20.9,22.1
CS(=O)(=O)C(CC=O)CCC(N)=O,CS(=O)(=O)C(C=CO)CCC(=N)O,89.3,88.0
CS(=O)(=O)C(CC=O)CCC(N)=O,CS(=O)(=O)C(C=CO)CC=C(N)O,126.4,126.5
CS(=O)(=O)CC(CCC(=O)O)Cc1ccccc1,CS(=O)(=O)CC(CC=C(O)O)Cc1ccccc1,102.2,98.9
CS(=O)(=O)CCC(CC(F)(F)F)[N+](=O)[O-],CS(=O)(=O)CCC(CC(F)(F)F)=[N+]([O-])O,34.0,34.1